Conformers (calculated, gas phase, atoms numbered as in the SMILES, hydrogens last, ±0.1 kcal/mol)

OCC[C@@H]1CN1c1ccc(F)cc1:

conformer,shape,relative energy (kcal/mol)
1,H14-O1-C2-C3 -57°; O1-C2-C3-C4 67°; C2-C3-C4-C5 41°; C5-N6-C7-C8 -51°,0.00
2,H14-O1-C2-C3 33°; O1-C2-C3-C4 -70°; C2-C3-C4-C5 134°; C5-N6-C7-C8 131°,0.34
3,H14-O1-C2-C3 69°; O1-C2-C3-C4 58°; C2-C3-C4-C5 140°; C5-N6-C7-C8 -59°,1.20
4,H14-O1-C2-C3 178°; O1-C2-C3-C4 -63°; C2-C3-C4-C5 -88°; C5-N6-C7-C8 125°,2.46
5,H14-O1-C2-C3 66°; O1-C2-C3-C4 179°; C2-C3-C4-C5 147°; C5-N6-C7-C8 126°,2.54

CC(=O)C[C@@H](CB(O)O)N=O:

conformer,shape,relative energy (kcal/mol)
1,C1-C2-C4-C5 -167°; C2-C4-C5-C6 73°; C4-C5-C6-B7 179°; C5-C6-B7-O8 -147°; C6-B7-O8-H20 6°,0.00
2,C1-C2-C4-C5 -166°; C2-C4-C5-C6 77°; C4-C5-C6-B7 177°; C5-C6-B7-O8 -140°; C6-B7-O8-H20 -177°,0.97
3,C1-C2-C4-C5 -168°; C2-C4-C5-C6 81°; C4-C5-C6-B7 -55°; C5-C6-B7-O8 -102°; C6-B7-O8-H20 6°,1.08

CC(=O)[C@@H]1CCCC[C@@H]1c1ccccc1:

conformer,shape,relative energy (kcal/mol)
1,C1-C2-C4-C5 -126°; C8-C9-C10-C11 145°; C2 on C4 axial; C10 on C9 equatorial,0.00
2,C1-C2-C4-C5 178°; C8-C9-C10-C11 -114°; C2 on C4 equatorial; C10 on C9 axial,1.55
3,C1-C2-C4-C5 25°; C8-C9-C10-C11 135°; C2 on C4 equatorial; C10 on C9 axial,2.62
4,C1-C2-C4-C5 101°; C8-C9-C10-C11 174°; C2 on C4 axial; C10 on C9 equatorial,4.13
5,C1-C2-C4-C5 -137°; C8-C9-C10-C11 147°,4.32

CC(=O)[C@@H]1CCCC[C@H]1c1ccccc1:

conformer,shape,relative energy (kcal/mol)
1,C1-C2-C4-C5 -126°; C8-C9-C10-C11 53°; C2 on C4 equatorial; C10 on C9 equatorial,0.00
2,C1-C2-C4-C5 -124°; C8-C9-C10-C11 53°,6.25

O=C(O)c1cc(CCO)[nH]n1:

conformer,shape,relative energy (kcal/mol)
1,O1-C2-O3-H12 -180°; O1-C2-C4-C5 -1°; C5-C6-C7-C8 131°; C6-C7-C8-O9 65°; C7-C8-O9-H18 -180°; hydrogen bond O3-H···N11 2.10 Å; hydrogen bond N10-H···O9 2.19 Å,0.00
2,O1-C2-O3-H12 0°; O1-C2-C4-C5 0°; C5-C6-C7-C8 130°; C6-C7-C8-O9 66°; C7-C8-O9-H18 -178°; hydrogen bond N10-H···O9 2.22 Å,1.44

FC(F)(F)/C=C/CCc1ccccc1:

conformer,shape,relative energy (kcal/mol)
1,F1-C2-C5-C6 120°; C5-C6-C7-C8 -111°; C6-C7-C8-C9 66°; C7-C8-C9-C10 81°,0.00
2,F1-C2-C5-C6 0°; C5-C6-C7-C8 119°; C6-C7-C8-C9 62°; C7-C8-C9-C10 -101°,0.06
3,F1-C2-C5-C6 0°; C5-C6-C7-C8 118°; C6-C7-C8-C9 -180°; C7-C8-C9-C10 90°,0.25
4,F1-C2-C5-C6 1°; C5-C6-C7-C8 0°; C6-C7-C8-C9 180°; C7-C8-C9-C10 87°,0.26